Bond dissociation enthalpies of NC(=O)C=CBr (calculated, gas phase, 298.15 K, machine-learned potential, ±0.018 eV)

bond,radicals formed,bond dissociation enthalpy (eV)
C-N,[NH2] (amino radical) + O=[C]C=CBr,4.279
C-C,N[C]=O + [CH]=CBr,4.234
C-Br,[CH]=CC(N)=O + [Br] (bromine atom),3.458
N-H,[NH]C(=O)C=CBr + [H] (hydrogen atom),4.848
C-H,NC(=O)[C]=CBr + [H] (hydrogen atom),4.820
C-H,NC(=O)C=[C]Br + [H] (hydrogen atom),4.738